Deprotonation enthalpies (calculated, isolated molecules, 298.15 K, from a machine-learned potential, ±0.5 kcal/mol)

NC=CC=CCl:

ion formed: atom; deprotonation enthalpy (kcal/mol)
[NH-]C=CC=CCl: N; 355.8

NC=CC=CF:

[NH-]C=CC=CF: N; 360.9

NC=CC=COc1ccccc1:

[NH-]C=CC=COc1ccccc1: N; 357.3

NC=CC=Cc1ccc(Cl)cc1:

[NH-]C=CC=Cc1ccc(Cl)cc1: N; 347.9